Computed conformers of CC[C@@H]1CO[C@@](Cl)(SC(=O)N[C@H]2CCC[C@H](C(F)(F)F)C2)O1 (isolated molecules, atoms numbered as in the SMILES, hydrogens last, from a machine-learned potential, ±0.004 eV)

conformer: shape, energy above the lowest (eV)
1: C1-C2-C3-C4 178°; O5-C6-S8-C9 60°; C6-S8-C9-O10 15°; S8-C9-N11-C12 -179°; C9-N11-C12-C13 161°; N11 on C12 equatorial; C17 on C16 axial, 0.000
2: C1-C2-C3-C4 57°; O5-C6-S8-C9 65°; C6-S8-C9-O10 -3°; S8-C9-N11-C12 177°; C9-N11-C12-C13 156°; N11 on C12 equatorial; C17 on C16 axial, 0.031
3: C1-C2-C3-C4 176°; O5-C6-S8-C9 -176°; C6-S8-C9-O10 -25°; S8-C9-N11-C12 179°; C9-N11-C12-C13 76°; N11 on C12 axial; C17 on C16 equatorial, 0.128
4: C1-C2-C3-C4 -68°; O5-C6-S8-C9 -177°; C6-S8-C9-O10 -22°; S8-C9-N11-C12 179°; C9-N11-C12-C13 162°; N11 on C12 axial; C17 on C16 equatorial, 0.132
5: C1-C2-C3-C4 -76°; O5-C6-S8-C9 63°; C6-S8-C9-O10 -4°; S8-C9-N11-C12 -179°; C9-N11-C12-C13 167°, 0.217